Vibrations (calculated, isolated molecules, harmonic)

C=C(C)CCCC(C)=O, C8H14O:

Harmonic vibrations (cm^-1): 66, 72, 94, 122, 143, 186, 190, 286, 334, 395, 420, 430, 472, 548, 594, 721, 739, 800, 841, 898, 908, 930, 965, 998, 1011, 1040, 1075, 1083, 1100, 1175, 1207, 1236, 1275, 1315, 1361, 1382, 1388, 1405, 1418, 1449, 1462, 1472, 1481, 1486, 1492, 1499, 1506, 1700, 1773, 3024, 3024, 3031, 3041, 3054, 3070, 3073, 3100, 3104, 3112, 3129, 3134, 3162, 3222
Zero-point energy: 127.6 kcal/mol
Entropy at 298.15 K (vibrations below 60 cm^-1 counted as 60): 423.8 J/(mol K)
Rotational constants (GHz): 2.056, 1.250, 1.117

C=C(C)CCCC(N)=O, C7H13NO:

Harmonic vibrations (cm^-1): 27, 55, 85, 131, 154, 196, 308, 354, 376, 400, 424, 433, 535, 545, 597, 715, 723, 761, 820, 871, 905, 916, 972, 994, 1024, 1057, 1069, 1096, 1119, 1189, 1198, 1290, 1313, 1317, 1369, 1387, 1412, 1421, 1450, 1480, 1486, 1492, 1498, 1507, 1631, 1700, 1767, 3026, 3030, 3052, 3056, 3078, 3090, 3103, 3111, 3128, 3136, 3225, 3591, 3728
Zero-point energy: 121.4 kcal/mol
Entropy at 298.15 K (vibrations below 60 cm^-1 counted as 60): 419.7 J/(mol K)
Rotational constants (GHz): 2.656, 1.035, 0.882

C=C(C)CCCCC, C8H16:

Harmonic vibrations (cm^-1): 42, 66, 78, 124, 170, 196, 242, 267, 379, 394, 399, 435, 555, 718, 736, 766, 825, 865, 910, 931, 935, 980, 1010, 1030, 1064, 1068, 1093, 1133, 1138, 1228, 1250, 1296, 1314, 1322, 1335, 1368, 1381, 1413, 1415, 1417, 1451, 1479, 1491, 1492, 1497, 1502, 1507, 1510, 1518, 1705, 3011, 3017, 3022, 3026, 3031, 3033, 3044, 3058, 3070, 3080, 3086, 3107, 3113, 3126, 3139, 3227
Zero-point energy: 139.6 kcal/mol
Entropy at 298.15 K (vibrations below 60 cm^-1 counted as 60): 417.9 J/(mol K)
Rotational constants (GHz): 3.456, 0.876, 0.842

C=C(C)CCCCC(C)=O, C9H16O:

Harmonic vibrations (cm^-1): 37, 41, 68, 92, 101, 136, 197, 242, 263, 285, 330, 394, 427, 459, 468, 556, 612, 714, 740, 778, 798, 848, 879, 908, 953, 968, 989, 1009, 1037, 1060, 1078, 1110, 1113, 1176, 1209, 1214, 1278, 1308, 1322, 1350, 1371, 1385, 1405, 1415, 1420, 1452, 1456, 1474, 1478, 1486, 1488, 1495, 1499, 1515, 1704, 1772, 3016, 3020, 3026, 3032, 3040, 3044, 3058, 3064, 3084, 3090, 3100, 3114, 3124, 3138, 3163, 3226
Zero-point energy: 145.4 kcal/mol
Entropy at 298.15 K (vibrations below 60 cm^-1 counted as 60): 457.4 J/(mol K)
Rotational constants (GHz): 2.552, 0.636, 0.576

C=C(C)CCCP(C)C, C8H17P:

Harmonic vibrations (cm^-1): 29, 46, 66, 108, 147, 184, 193, 212, 244, 260, 286, 309, 353, 396, 431, 546, 681, 714, 725, 732, 744, 794, 827, 873, 894, 903, 912, 956, 965, 995, 1019, 1051, 1067, 1087, 1150, 1205, 1267, 1309, 1313, 1314, 1330, 1367, 1385, 1415, 1451, 1460, 1468, 1471, 1477, 1480, 1483, 1491, 1498, 1509, 1704, 3009, 3018, 3018, 3023, 3025, 3038, 3057, 3071, 3083, 3087, 3108, 3110, 3125, 3125, 3126, 3139, 3227
Zero-point energy: 145.4 kcal/mol
Entropy at 298.15 K (vibrations below 60 cm^-1 counted as 60): 460.7 J/(mol K)
Rotational constants (GHz): 2.278, 0.621, 0.604

C=C(C)CCCc1ccc(C(F)(F)F)cc1, C13H15F3:

Harmonic vibrations (cm^-1): 9, 25, 46, 46, 84, 114, 120, 186, 193, 233, 292, 312, 354, 367, 398, 408, 419, 427, 454, 521, 543, 584, 597, 622, 646, 717, 740, 745, 777, 813, 841, 856, 864, 896, 918, 964, 976, 991, 994, 1026, 1038, 1049, 1071, 1091, 1098, 1128, 1175, 1175, 1194, 1204, 1206, 1235, 1295, 1314, 1334, 1343, 1359, 1364, 1384, 1388, 1416, 1450, 1452, 1480, 1489, 1491, 1497, 1506, 1560, 1629, 1668, 1704, 3023, 3027, 3037, 3042, 3072, 3083, 3086, 3090, 3127, 3138, 3175, 3188, 3206, 3210, 3227
Zero-point energy: 158.2 kcal/mol
Entropy at 298.15 K (vibrations below 60 cm^-1 counted as 60): 524.1 J/(mol K)
Rotational constants (GHz): 1.221, 0.227, 0.210